# Conformers of Cc1ccc(C[C@@H](CC=O)C2CCC2)cc1 (computed, isolated molecules, atoms numbered as in the SMILES, hydrogens last, ±0.4 kJ/mol)

{"conformer": "1", "shape": "C4-C5-C6-C7 95°; C5-C6-C7-C8 -54°; C6-C7-C8-C9 -66°; C7-C8-C9-O10 -5°; C6-C7-C11-C12 63°", "relative_energy_kj_per_mol": 0.00}
{"conformer": "2", "shape": "C4-C5-C6-C7 71°; C5-C6-C7-C8 52°; C6-C7-C8-C9 60°; C7-C8-C9-O10 0°; C6-C7-C11-C12 170°", "relative_energy_kj_per_mol": 1.70}
{"conformer": "3", "shape": "C4-C5-C6-C7 72°; C5-C6-C7-C8 63°; C6-C7-C8-C9 -169°; C7-C8-C9-O10 -127°; C6-C7-C11-C12 61°", "relative_energy_kj_per_mol": 2.67}
{"conformer": "4", "shape": "C4-C5-C6-C7 112°; C5-C6-C7-C8 175°; C6-C7-C8-C9 -64°; C7-C8-C9-O10 125°; C6-C7-C11-C12 179°", "relative_energy_kj_per_mol": 5.33}
{"conformer": "5", "shape": "C4-C5-C6-C7 105°; C5-C6-C7-C8 166°; C6-C7-C8-C9 -74°; C7-C8-C9-O10 -5°; C6-C7-C11-C12 -72°", "relative_energy_kj_per_mol": 6.09}